Reaction thermochemistry, computed (isolated molecules, 298.15 K, machine-learned potential, ±3 kJ/mol)

reaction	heat of reaction (kJ/mol)
N#CC1CC(CO)CO1 + methane (C) = hydrogen cyanide (C#N) + CC1CC(CO)CO1	17.0
N#CC1CC(CO)CO1 + chlorine (ClCl) = N#CC1(Cl)CC(CO)CO1 + hydrogen chloride (Cl)	-121.2
N#CC1CC(CO)CO1 + methane (C) = CC1COC(C#N)C1 + methanol (CO)	24.6
N#CC1CC(CO)CO1 + chlorine (ClCl) = N#CC1CC(C(O)Cl)CO1 + hydrogen chloride (Cl)	-139.6